Reaction enthalpies from bond strengths, computed (isolated molecules, 298.15 K, bond dissociation enthalpies in kJ/mol, from a machine-learned potential, ±2 kJ/mol)

COC(=O)CC(N)CO + C (methane) → CC(=O)CC(N)CO + CO (methanol)
Broken: C-O in COC(=O)CC(N)CO 422.4, C-H in C (methane) 438.0
Formed: C-C in CC(=O)CC(N)CO 356.8, O-H in CO (methanol) 438.1
ΔH = 860.4 - 794.9 = 65.5 kJ/mol

C=CC(C=O)CO + CCl (chloromethane) → C=CC(C)CO + O=CCl
Broken: C-C in C=CC(C=O)CO 296.0, C-Cl in CCl (chloromethane) 349.7
Formed: C-C in C=CC(C)CO 323.1, C-Cl in O=CCl 347.1
ΔH = 645.7 - 670.2 = -24.5 kJ/mol

CC(=O)C(=O)CC(=O)O + C (methane) → CO (methanol) + CC(=O)C(=O)CC=O
Broken: O-C in CC(=O)C(=O)CC(=O)O 458.9, C-H in C (methane) 438.0
Formed: O-C in CO (methanol) 384.1, C-H in CC(=O)C(=O)CC=O 376.0
ΔH = 896.9 - 760.1 = 136.8 kJ/mol

O=[N+]([O-])C1COO1 + [H][H] (hydrogen) → O=[NH+][O-] + C1COO1
Broken: N-C in O=[N+]([O-])C1COO1 233.9, H-H in [H][H] (hydrogen) 435.4
Formed: N-H in O=[NH+][O-] 294.5, C-H in C1COO1 400.5
ΔH = 669.3 - 695.0 = -25.7 kJ/mol

CC(C)CC(O)CCO + O (water) → CO (methanol) + CCCC(O)CCO
Broken: C-C in CC(C)CC(O)CCO 370.0, O-H in O (water) 496.4
Formed: C-O in CO (methanol) 384.1, C-H in CCCC(O)CCO 411.6
ΔH = 866.4 - 795.7 = 70.7 kJ/mol